Relaxed molecules, computed positions (Å). Atoms in no particular order

25
C10H9F3O2S
H 0.720 2.875 2.120
C 0.786 0.734 1.934
F -1.968 3.542 -0.732
H 1.689 -0.700 -0.971
C -0.732 -2.491 -0.902
H -1.329 -3.232 -1.416
H -1.976 1.161 -0.725
C 0.279 -0.386 1.283
F -1.916 4.007 1.370
C -0.672 2.146 0.656
C -0.707 -0.242 0.304
S 0.972 -2.955 -0.918
O 1.058 -4.033 -1.858
H 1.547 0.611 2.692
C -1.300 -1.380 -0.416
H 1.411 -1.383 -2.611
F -0.191 4.387 0.147
C 1.808 -1.566 -1.616
C -1.190 3.521 0.354
C 0.322 2.003 1.620
H -2.364 -1.283 -0.609
H 0.645 -1.370 1.533
C -1.196 1.036 0.013
O 1.450 -3.140 0.422
H 2.854 -1.860 -1.671

SMILES: CS(=O)(=O)/C=C\c1cccc(C(F)(F)F)c1

14
C4H6O3S
C 1.236 0.422 -1.538
H 0.079 -1.010 2.317
H -1.818 1.033 1.116
H 1.343 1.059 -0.663
C -1.066 -0.265 -0.474
C -0.079 0.004 1.935
H 0.652 0.909 -2.318
O -1.845 -0.992 0.443
C -1.174 0.181 0.922
H -1.606 0.253 -1.262
O 0.533 0.967 2.328
O 1.111 -1.597 0.167
S 0.423 -1.104 -1.046
H 2.211 0.143 -1.927

SMILES: C[S@@](=O)[C@H]1O[C@H]1C=O